Conformers (calculated, gas phase, atoms numbered as in the SMILES, hydrogens last, machine-learned potential, ±0.004 eV)

CC(=O)Nc1cnc2c(c1)CC[C@H]1OC[C@H](O)C[C@H]1C2

{"conformer": "1", "shape": "C1-C2-N4-C5 178°; C2-N4-C5-C6 -179°; C15-C16-O17-H35 69°; C12 on C13 equatorial; O17 on C16 equatorial; C20 on C19 axial", "relative_energy_ev": 0.000}
{"conformer": "2", "shape": "C1-C2-N4-C5 -177°; C2-N4-C5-C6 178°; C15-C16-O17-H35 -179°; C12 on C13 equatorial; O17 on C16 equatorial; C20 on C19 axial", "relative_energy_ev": 0.002}
{"conformer": "3", "shape": "C1-C2-N4-C5 -177°; C2-N4-C5-C6 -2°; C15-C16-O17-H35 72°; C12 on C13 equatorial; O17 on C16 equatorial; C20 on C19 axial", "relative_energy_ev": 0.059}
{"conformer": "4", "shape": "C1-C2-N4-C5 180°; C2-N4-C5-C6 -3°; C15-C16-O17-H35 -179°; C12 on C13 equatorial; O17 on C16 equatorial; C20 on C19 axial", "relative_energy_ev": 0.061}
{"conformer": "5", "shape": "C1-C2-N4-C5 -177°; C2-N4-C5-C6 178°; C15-C16-O17-H35 -180°", "relative_energy_ev": 0.136}

CC(=O)Nc1cnc2c(c1)CC[C@H]1OC[C@H](O)C[C@@H]1C2

{"conformer": "1", "shape": "C1-C2-N4-C5 -177°; C2-N4-C5-C6 -180°; C15-C16-O17-H35 -177°; C12 on C13 equatorial; O17 on C16 equatorial; C20 on C19 equatorial", "relative_energy_ev": 0.000}
{"conformer": "2", "shape": "C1-C2-N4-C5 179°; C2-N4-C5-C6 -179°; C15-C16-O17-H35 68°; C12 on C13 equatorial; O17 on C16 equatorial; C20 on C19 equatorial", "relative_energy_ev": 0.002}
{"conformer": "3", "shape": "C1-C2-N4-C5 179°; C2-N4-C5-C6 2°; C15-C16-O17-H35 69°; C12 on C13 equatorial; O17 on C16 equatorial; C20 on C19 equatorial", "relative_energy_ev": 0.058}
{"conformer": "4", "shape": "C1-C2-N4-C5 -177°; C2-N4-C5-C6 -179°; C15-C16-O17-H35 68°; C12 on C13 equatorial; O17 on C16 equatorial; C20 on C19 equatorial", "relative_energy_ev": 0.154}
{"conformer": "5", "shape": "C1-C2-N4-C5 177°; C2-N4-C5-C6 -175°; C15-C16-O17-H35 -180°; C12 on C13 equatorial; O17 on C16 equatorial; C20 on C19 equatorial", "relative_energy_ev": 0.157}

CC(=O)Nc1cnc2c(c1)CC[C@H]1OC[C@@H](O)C[C@H]1C2

{"conformer": "1", "shape": "C1-C2-N4-C5 176°; C2-N4-C5-C6 -174°; C15-C16-O17-H35 60°; C12 on C13 equatorial; O17 on C16 axial; C20 on C19 axial; hydrogen bond O17-H···N7 1.96 Å", "relative_energy_ev": 0.000}
{"conformer": "2", "shape": "C1-C2-N4-C5 177°; C2-N4-C5-C6 -178°; C15-C16-O17-H35 44°; C12 on C13 equatorial; O17 on C16 axial; C20 on C19 axial", "relative_energy_ev": 0.013}
{"conformer": "3", "shape": "C1-C2-N4-C5 -178°; C2-N4-C5-C6 0°; C15-C16-O17-H35 44°; C12 on C13 equatorial; O17 on C16 axial; C20 on C19 axial", "relative_energy_ev": 0.078}
{"conformer": "4", "shape": "C1-C2-N4-C5 178°; C2-N4-C5-C6 -178°; C15-C16-O17-H35 -68°; C12 on C13 axial; O17 on C16 equatorial; C20 on C19 equatorial", "relative_energy_ev": 0.100}
{"conformer": "5", "shape": "C1-C2-N4-C5 176°; C2-N4-C5-C6 -175°; C15-C16-O17-H35 -49°", "relative_energy_ev": 0.186}

CC(=O)Nc1cnc2ccc(/C=N/O)nc2n1

{"conformer": "1", "shape": "C1-C2-N4-C5 -178°; C2-N4-C5-C6 -2°; C10-C11-C12-N13 0°; C12-N13-O14-H26 180°", "relative_energy_ev": 0.000}
{"conformer": "2", "shape": "C1-C2-N4-C5 0°; C2-N4-C5-C6 -180°; C10-C11-C12-N13 -1°; C12-N13-O14-H26 180°", "relative_energy_ev": 0.099}
{"conformer": "3", "shape": "C1-C2-N4-C5 -179°; C2-N4-C5-C6 0°; C10-C11-C12-N13 -180°; C12-N13-O14-H26 -180°", "relative_energy_ev": 0.195}
{"conformer": "4", "shape": "C1-C2-N4-C5 -5°; C2-N4-C5-C6 35°; C10-C11-C12-N13 0°; C12-N13-O14-H26 -180°", "relative_energy_ev": 0.211}
{"conformer": "5", "shape": "C1-C2-N4-C5 1°; C2-N4-C5-C6 0°; C10-C11-C12-N13 -1°; C12-N13-O14-H26 -180°", "relative_energy_ev": 0.224}

CC(=O)Nc1cnc2ncnc(/C=N/O)c2n1

{"conformer": "1", "shape": "C1-C2-N4-C5 -178°; C2-N4-C5-C6 -1°; N11-C12-C13-N14 6°; C13-N14-O15-H25 -180°", "relative_energy_ev": 0.000}
{"conformer": "2", "shape": "C1-C2-N4-C5 -177°; C2-N4-C5-C6 -1°; N11-C12-C13-N14 165°; C13-N14-O15-H25 179°", "relative_energy_ev": 0.026}
{"conformer": "3", "shape": "C1-C2-N4-C5 -1°; C2-N4-C5-C6 -180°; N11-C12-C13-N14 -180°; C13-N14-O15-H25 180°", "relative_energy_ev": 0.087}
{"conformer": "4", "shape": "C1-C2-N4-C5 0°; C2-N4-C5-C6 180°; N11-C12-C13-N14 1°; C13-N14-O15-H25 -180°", "relative_energy_ev": 0.095}
{"conformer": "5", "shape": "C1-C2-N4-C5 0°; C2-N4-C5-C6 0°; N11-C12-C13-N14 0°; C13-N14-O15-H25 180°", "relative_energy_ev": 0.216}

CC(=O)Nc1cnc2ncnc(/C=N\O)c2n1

{"conformer": "1", "shape": "C1-C2-N4-C5 -179°; C2-N4-C5-C6 0°; N11-C12-C13-N14 0°; C13-N14-O15-H25 0°; hydrogen bond O15-H···N11 1.74 Å", "relative_energy_ev": 0.000}
{"conformer": "2", "shape": "C1-C2-N4-C5 -1°; C2-N4-C5-C6 -179°; N11-C12-C13-N14 0°; C13-N14-O15-H25 0°; hydrogen bond O15-H···N11 1.74 Å", "relative_energy_ev": 0.105}
{"conformer": "3", "shape": "C1-C2-N4-C5 -178°; C2-N4-C5-C6 -1°; N11-C12-C13-N14 -118°; C13-N14-O15-H25 178°", "relative_energy_ev": 0.183}
{"conformer": "4", "shape": "C1-C2-N4-C5 -178°; C2-N4-C5-C6 1°; N11-C12-C13-N14 33°; C13-N14-O15-H25 177°", "relative_energy_ev": 0.228}
{"conformer": "5", "shape": "C1-C2-N4-C5 -2°; C2-N4-C5-C6 2°; N11-C12-C13-N14 0°; C13-N14-O15-H25 0°; hydrogen bond O15-H···N11 1.74 Å", "relative_energy_ev": 0.229}